**Conformers of CP(C)[C@H]1C[C@H](OC[C@@H]2CCc3ncnnc3C2)N1, computed (isolated molecules, atoms numbered as in the SMILES, hydrogens last, ±0.1 kcal/mol)**

conformer: shape, ΔE (kcal/mol)
- 1: C1-P2-C4-C5 -61°; C5-C6-O7-C8 -178°; C6-O7-C8-C9 178°; O7-C8-C9-C10 59°, 0.00
- 2: C1-P2-C4-C5 -39°; C5-C6-O7-C8 85°; C6-O7-C8-C9 -178°; O7-C8-C9-C10 60°, 1.02
- 3: C1-P2-C4-C5 -161°; C5-C6-O7-C8 165°; C6-O7-C8-C9 72°; O7-C8-C9-C10 -179°, 1.02
- 4: C1-P2-C4-C5 -40°; C5-C6-O7-C8 83°; C6-O7-C8-C9 176°; O7-C8-C9-C10 58°, 1.04
- 5: C1-P2-C4-C5 -38°; C5-C6-O7-C8 -178°; C6-O7-C8-C9 -180°; O7-C8-C9-C10 179°, 1.12